**Bond strengths (calculated, isolated molecules, 298.15 K, ±0.6 kcal/mol)**

CC(=O)Cc1ccc(C)cc1

bond: radicals formed; bond dissociation enthalpy (kcal/mol)
C-C: C[C]=O + [CH2]c1ccc(C)cc1; 71.1
C-H: CC(=O)[CH]c1ccc(C)cc1 + [H]; 83.4
C-C: [CH3] + Cc1ccc(C[C]=O)cc1; 84.9
C-H: [CH2]c1ccc(CC(C)=O)cc1 + [H]; 89.5
C-H: [CH2]C(=O)Cc1ccc(C)cc1 + [H]; 96.3
C-C: [CH2]C(C)=O + Cc1cc[c]cc1; 97.2
C-C: CC(=O)Cc1cc[c]cc1 + [CH3]; 103.5
C-H: CC(=O)Cc1c[c]c(C)cc1 + [H]; 112.5
C-H: CC(=O)Cc1[c]cc(C)cc1 + [H]; 113.0

O=CC1CC(Cc2ccccc2)OC1=O

C-C: [CH]=O + O=C1[CH]CC(Cc2ccccc2)O1; 78.2
C-C: O=CC1C[CH]OC1=O + [CH2]c1ccccc1; 79.9
C-H: O=C[C]1CC(Cc2ccccc2)OC1=O + [H]; 88.1
C-H: O=CC1CC([CH]c2ccccc2)OC1=O + [H]; 91.7
C-H: O=[C]C1CC(Cc2ccccc2)OC1=O + [H]; 92.1
C-H: O=CC1C[C](Cc2ccccc2)OC1=O + [H]; 97.8
C-H: O=CC1[CH]C(Cc2ccccc2)OC1=O + [H]; 100.1
C-C: [CH2]C1CC(C=O)C(=O)O1 + [c]1ccccc1; 105.9
C-H: O=CC1CC(Cc2[c]cccc2)OC1=O + [H]; 112.3
C-H: O=CC1CC(Cc2c[c]ccc2)OC1=O + [H]; 113.0
C-H: O=CC1CC(Cc2cc[c]cc2)OC1=O + [H]; 113.1

O=Cc1ccc2nc(C=O)[nH]c2c1

C-H: O=[C]c1ccc2nc(C=O)[nH]c2c1 + [H]; 91.1
C-H: O=[C]c1nc2ccc(C=O)cc2[nH]1 + [H]; 94.9
C-C: [CH]=O + O=Cc1nc2cc[c]cc2[nH]1; 99.6
C-C: O=Cc1ccc2n[c][nH]c2c1 + [CH]=O; 103.1
N-H: O=CC1=Nc2ccc(C=O)cc2[N]1 + [H]; 106.1
C-H: O=Cc1[c]cc2nc(C=O)[nH]c2c1 + [H]; 113.9
C-H: O=Cc1[c]c2[nH]c(C=O)nc2cc1 + [H]; 114.8
C-H: O=Cc1c[c]c2nc(C=O)[nH]c2c1 + [H]; 115.2

CS(=O)(=O)c1ccc2cccc(C(N)=O)c2c1

C-S: [CH3] + NC(=O)c1cccc2ccc([S](=O)=O)cc12; 72.1
C-S: C[S](=O)=O + NC(=O)c1cccc2cc[c]cc12; 83.2
C-N: CS(=O)(=O)c1ccc2cccc([C]=O)c2c1 + [NH2]; 98.0
C-C: CS(=O)(=O)c1ccc2ccc[c]c2c1 + N[C]=O; 99.5
C-H: [CH2]S(=O)(=O)c1ccc2cccc(C(N)=O)c2c1 + [H]; 104.3
N-H: CS(=O)(=O)c1ccc2cccc(C([NH])=O)c2c1 + [H]; 111.3
C-H: CS(=O)(=O)c1ccc2cc[c]c(C(N)=O)c2c1 + [H]; 112.0
C-H: CS(=O)(=O)c1[c]c2c(C(N)=O)cccc2cc1 + [H]; 112.3
C-H: CS(=O)(=O)c1ccc2c[c]cc(C(N)=O)c2c1 + [H]; 113.1
C-H: CS(=O)(=O)c1c[c]c2cccc(C(N)=O)c2c1 + [H]; 113.5
C-H: CS(=O)(=O)c1ccc2[c]ccc(C(N)=O)c2c1 + [H]; 113.5
C-H: CS(=O)(=O)c1[c]cc2cccc(C(N)=O)c2c1 + [H]; 114.9